# Geometry and vibrations (computed, isolated molecules, Å, at the energy minimum)

## NS(=O)(=O)Cn1ncc(C#Cc2nnoc2Br)n1, C7H5BrN6O3S

Vibrational wavenumbers, cm⁻¹: 3, 18, 34, 57, 61, 70, 128, 158, 201, 209, 246, 261, 282, 318, 350, 364, 376, 404, 457, 476, 490, 508, 543, 552, 578, 632, 648, 674, 704, 709, 743, 774, 820, 869, 872, 943, 977, 1018, 1050, 1099, 1105, 1147, 1193, 1217, 1241, 1312, 1316, 1362, 1372, 1411, 1433, 1443, 1452, 1456, 1526, 1601, 1621, 2314, 3099, 3180, 3287, 3518, 3639
Zero-point energy: 88.5 kcal/mol
Entropy at 298.15 K (vibrations below 60 cm^-1 counted as 60): 556.8 J/(mol K)
Rotational constants (GHz): 0.585, 0.116, 0.099

23
NS(=O)(=O)Cn1ncc(C#Cc2nnoc2Br)n1 C7H5BrN6O3S
C -2.1513 -1.3599 1.0020
N -4.8055 -2.7458 2.8351
H 2.9616 0.6507 -2.8326
N 0.7096 -0.3701 -2.7122
C -1.3101 -1.0538 0.1909
C -3.2973 -1.1825 3.2313
N 2.4420 2.3088 0.3825
H 3.2806 2.0376 0.8747
Br -2.3823 0.1289 4.1359
S 2.6356 2.3446 -1.2288
C -0.4234 -0.8244 -2.1891
C -0.3504 -0.7068 -0.7914
N 1.4217 -0.0119 -1.6536
H -1.2170 -1.2044 -2.8054
H 3.4573 0.1077 -1.1995
N 0.8412 -0.1815 -0.4752
O 1.4545 2.8981 -1.7909
H 1.6172 1.7976 0.6713
N -4.0918 -2.6534 1.8175
C 2.6998 0.6290 -1.7791
O 3.9371 2.8629 -1.4802
O -4.3167 -1.7815 3.8179
C -3.1125 -1.6899 1.9788

## NC(=O)/C=N/CCCl, C4H7ClN2O

Vibrational wavenumbers, cm⁻¹: 33, 60, 128, 149, 209, 277, 308, 387, 441, 539, 582, 610, 700, 722, 879, 943, 954, 1007, 1074, 1086, 1111, 1220, 1253, 1328, 1341, 1389, 1413, 1480, 1494, 1605, 1705, 1774, 3016, 3079, 3086, 3100, 3164, 3601, 3747
Zero-point energy: 72.9 kcal/mol
Entropy at 298.15 K (vibrations below 60 cm^-1 counted as 60): 395.2 J/(mol K)
Rotational constants (GHz): 3.285, 0.784, 0.725

15
NC(=O)/C=N/CCCl C4H7ClN2O
H -0.9427 3.3133 1.3100
H 1.1590 -0.7702 -1.9278
O -2.7719 1.6170 0.8312
C -1.5867 1.5332 0.5666
H 2.0138 -2.6173 -0.6028
Cl 0.7710 -2.3444 1.3642
H 0.2968 2.3003 0.6031
C -1.0487 0.3031 -0.1044
H -1.7931 -0.4688 -0.3066
H 2.3860 -1.0861 0.2221
N -0.6653 2.4829 0.8226
H -0.2129 -1.6886 -1.2682
C 0.6217 -1.0283 -1.0134
N 0.1811 0.2049 -0.3936
C 1.5919 -1.7509 -0.1031

## NC(=O)/C=N\CCCl, C4H7ClN2O

Vibrational wavenumbers, cm⁻¹: 43, 97, 101, 178, 247, 297, 344, 393, 487, 508, 581, 643, 684, 750, 843, 912, 934, 982, 1051, 1084, 1114, 1223, 1257, 1331, 1373, 1390, 1398, 1478, 1500, 1631, 1705, 1760, 3032, 3080, 3104, 3132, 3172, 3568, 3713
Zero-point energy: 73.1 kcal/mol
Entropy at 298.15 K (vibrations below 60 cm^-1 counted as 60): 387.4 J/(mol K)
Rotational constants (GHz): 3.074, 1.030, 0.867

15
NC(=O)/C=N\CCCl C4H7ClN2O
H -1.5659 -0.3085 -0.8613
H -1.7133 -1.9593 -1.3984
H -0.5787 1.0463 2.6576
C 0.1750 -1.2208 -1.4853
C 0.6015 0.2040 1.0605
H 0.3292 2.2413 1.6952
C 0.9786 0.0426 -1.2649
Cl -1.6975 1.6425 0.6871
O 0.7348 -2.2172 -1.9008
C -0.2308 1.3123 1.6649
N -1.1517 -1.1415 -1.2424
N 1.2005 0.6621 -0.1791
H 1.4219 0.0115 1.7551
H 1.4858 0.3953 -2.1587
H 0.0107 -0.7108 0.9704

## COC(=O)c1nonc1S(N)(=O)=O, C4H5N3O5S

Vibrational wavenumbers, cm⁻¹: 36, 89, 113, 122, 148, 157, 171, 239, 287, 306, 334, 364, 385, 456, 489, 523, 544, 594, 638, 664, 706, 803, 833, 890, 915, 928, 990, 1042, 1110, 1134, 1186, 1219, 1231, 1306, 1432, 1459, 1466, 1499, 1505, 1508, 1572, 1593, 1778, 3076, 3164, 3199, 3497, 3644
Zero-point energy: 73.4 kcal/mol
Entropy at 298.15 K (vibrations below 60 cm^-1 counted as 60): 455.7 J/(mol K)
Rotational constants (GHz): 1.134, 0.593, 0.430

18
COC(=O)c1nonc1S(N)(=O)=O C4H5N3O5S
O 2.1779 0.4646 -2.2160
N 1.0454 1.1055 -1.8218
H -3.0426 1.8142 -0.0363
O -1.3096 -0.0569 0.4912
O 2.5681 -2.7022 0.5804
H -2.1867 2.2487 1.4580
H 0.1320 -3.3070 -0.0994
C -0.6607 0.7772 -0.0946
S 1.4960 -1.8068 0.8108
O -0.9872 2.0482 -0.2249
C 1.5064 -0.6316 -0.5234
H -2.3718 3.4601 0.1564
O 1.3819 -1.0026 1.9747
C 0.6132 0.4491 -0.7812
C -2.2394 2.4107 0.3856
H -0.7038 -2.0393 0.7014
N 2.4607 -0.6043 -1.4069
N 0.1202 -2.6276 0.6459

## COc1ccc(CC(=S)OCF)cc1, C10H11FO2S

Vibrational wavenumbers, cm⁻¹: 21, 30, 42, 79, 93, 117, 160, 206, 258, 288, 306, 346, 385, 420, 423, 488, 519, 534, 600, 643, 652, 716, 755, 787, 826, 842, 859, 927, 952, 976, 1032, 1074, 1078, 1083, 1125, 1138, 1183, 1184, 1197, 1213, 1224, 1234, 1289, 1296, 1314, 1336, 1342, 1365, 1455, 1467, 1479, 1481, 1507, 1516, 1518, 1554, 1631, 1663, 3022, 3067, 3090, 3096, 3144, 3160, 3174, 3179, 3182, 3208, 3221
Zero-point energy: 122.6 kcal/mol
Entropy at 298.15 K (vibrations below 60 cm^-1 counted as 60): 491.0 J/(mol K)
Rotational constants (GHz): 1.360, 0.265, 0.247

25
COc1ccc(CC(=S)OCF)cc1 C10H11FO2S
C 0.8885 -1.9456 0.9091
C 1.0974 0.5525 0.7167
H 1.0868 -2.7844 0.2414
C 0.2301 0.5244 -1.9127
O 0.3923 2.8466 -2.0736
O -1.3151 -2.6743 0.7415
C 0.7922 -0.6625 0.1186
C -0.4074 -2.2082 1.6271
H -2.9308 -2.1751 1.9060
C 0.7245 4.0881 -1.4839
F -2.6680 -4.1491 1.7846
S -0.6738 -1.9193 3.2010
H 0.0927 4.2962 -0.6188
C 0.3527 -0.6594 -1.2074
H -3.2345 -2.9545 0.2920
H 1.7727 4.1124 -1.1812
C 0.9808 1.7546 0.0207
H -0.1035 0.5332 -2.9402
H 1.4298 0.5703 1.7466
H 1.6807 -1.8800 1.6486
H 0.1054 -1.5953 -1.6905
H 0.5506 4.8380 -2.2478
H 1.2321 2.6785 0.5176
C -2.6195 -2.9263 1.1851
C 0.5434 1.7394 -1.3004

## N#CN1CCC(C#CO[C@H]2O[C@H]2CN)(CCO)CC1, C13H19N3O3

Vibrational wavenumbers, cm⁻¹: 14, 32, 56, 63, 83, 92, 99, 122, 144, 166, 191, 215, 233, 240, 261, 270, 286, 310, 352, 364, 389, 418, 444, 453, 472, 507, 513, 530, 555, 600, 618, 624, 629, 657, 759, 820, 823, 836, 857, 897, 917, 946, 969, 983, 998, 1020, 1032, 1050, 1065, 1068, 1092, 1092, 1130, 1140, 1151, 1156, 1163, 1187, 1198, 1219, 1226, 1247, 1254, 1281, 1291, 1296, 1331, 1356, 1357, 1365, 1378, 1382, 1389, 1399, 1418, 1422, 1430, 1463, 1472, 1480, 1487, 1501, 1505, 1512, 1514, 1519, 1661, 2272, 2346, 3007, 3014, 3016, 3019, 3028, 3038, 3043, 3070, 3079, 3097, 3100, 3112, 3116, 3123, 3140, 3169, 3499, 3584, 3614
Zero-point energy: 200.1 kcal/mol
Entropy at 298.15 K (vibrations below 60 cm^-1 counted as 60): 591.7 J/(mol K)
Rotational constants (GHz): 0.575, 0.219, 0.192

38
N#CN1CCC(C#CO[C@H]2O[C@H]2CN)(CCO)CC1 C13H19N3O3
H 1.0817 -3.7427 -0.3002
C -0.0096 0.8234 -1.1565
H 0.4743 2.2689 -2.6733
H 2.7646 2.7706 -1.9634
N 3.0640 4.8690 0.6125
C -0.5064 -2.4705 2.6004
C 1.0144 -3.3126 0.6912
C 0.5693 2.5603 0.5945
O -2.0185 -1.6559 -0.7618
C 1.2441 -1.1371 0.1622
H 1.0949 1.8388 1.2298
C -0.5479 1.8676 -0.1630
C -1.1421 0.2617 -2.0334
H -2.5214 -2.3248 2.2414
H -3.0991 -0.5647 -2.0741
H -0.7146 -0.4600 -2.7327
H -0.9231 -4.1579 1.2375
C 2.3506 4.0643 0.1707
H -2.7445 0.2750 -0.5770
H -0.6514 -2.9727 3.5605
H 0.1745 3.3526 1.2267
C -0.1300 -3.4968 1.5708
O 1.1405 -4.1639 1.7746
H -1.8457 -0.9306 2.7130
H 1.4452 0.7931 -2.7560
H 2.7095 1.4779 -0.7539
H -1.2141 1.3910 0.5566
C -2.3205 -0.3981 -1.3286
H -1.7742 -1.5355 0.1691
H -1.1230 2.6121 -0.7190
C 0.6654 -0.2619 -0.4282
H 0.3118 -1.7640 2.7160
N 1.5038 3.1712 -0.3594
O 1.7916 -2.1364 0.8157
C 2.1087 2.2147 -1.2973
C 1.0068 1.5250 -2.0768
H -1.5333 1.0962 -2.6242
N -1.6961 -1.7473 2.1358